## Proton affinities of NCOc1cccc(C(=O)O)c1 (calculated, gas phase, 298.15 K, machine-learned potential, ±2 kJ/mol)

| ion formed | atom | proton affinity (kJ/mol) |
| --- | --- | --- |
| [NH3+]COc1cccc(C(=O)O)c1 | N | 882 |
| NCOc1cccc(C(O)=[OH+])c1 | O | 835 |